Electron affinities of radicals (calculated, isolated molecules, 298.15 K, from a machine-learned potential, ±2 kJ/mol)

radical	anion	electron affinity (kJ/mol)
C=C[N]C(C=C)C1CCC1	C=C[N-]C(C=C)C1CCC1	137.2